## Computed reaction enthalpies from bond strengths (isolated molecules, 298.15 K, bond dissociation enthalpies in kJ/mol, machine-learned potential, ±3 kJ/mol)

CC(=O)Oc1ccc2cccc(C#N)c2c1 + N (ammonia) -> N#CN + CC(=O)Oc1ccc2ccccc2c1: ΔH 49.5 kJ/mol
  broken: C-C in CC(=O)Oc1ccc2cccc(C#N)c2c1 563.8, N-H in N (ammonia) 448.6
  formed: C-N in N#CN 489.3, C-H in CC(=O)Oc1ccc2ccccc2c1 473.6